Calculated isomers of C7H8ClN (isolated molecules, 298.15 K, from a machine-learned potential, ±0.4 kcal/mol)

| isomer | ΔH relative to the lowest isomer listed (kcal/mol) |
| --- | --- |
| Nc1ccc(CCl)cc1 | 0.0 |
| Nc1cccc(CCl)c1 | 0.1 |
| N[C@@H](Cl)c1ccccc1 | 1.5 |
| CCc1cccnc1Cl | 3.7 |
| CCc1ccc(Cl)nc1 | 4.3 |
| C[C@@H](Cl)c1ccncc1 | 5.3 |
| NCc1cccc(Cl)c1 | 5.8 |
| CNc1ccc(Cl)cc1 | 7.7 |
| N#CCC1=CCC[C@@H]1Cl | 16.3 |
| N#C/C=C\[C@@H]1C[C@H]1CCl | 39.3 |
| CC#C[C@@H](Cl)CCC#N | 45.5 |
| CC#CC[C@@H](C#N)CCl | 46.1 |